Reaction thermochemistry (computed, gas phase, 298.15 K, from a machine-learned potential, ±3 kJ/mol):

reaction: ΔH (kJ/mol)
CSCCc1cccc(OC(C)=O)c1 + C -> CCc1cccc(OC(C)=O)c1 + CSC: 18.8
CSCCc1cccc(OC(C)=O)c1 + ClCl -> CSCCc1cccc(OC(C)=O)c1Cl + Cl: -121.8
CSCCc1cccc(OC(C)=O)c1 + ClCl -> CSCC(Cl)c1cccc(OC(C)=O)c1 + Cl: -118.7
CSCCc1cccc(OC(C)=O)c1 + O[N+](=O)[O-] -> CSCCc1ccc([N+](=O)[O-])c(OC(C)=O)c1 + O: -112.6
CSCCc1cccc(S(C)(=O)=O)c1 + ClCl -> CSCCc1ccc(Cl)c(S(C)(=O)=O)c1 + Cl: -107.3
CSCCc1cccc(S(C)(=O)=O)c1 + ClCl -> CSCCc1cc(S(C)(=O)=O)ccc1Cl + Cl: -124.0
CSCCc1cccc(S(C)(=O)=O)c1 + C -> CCc1cccc(S(C)(=O)=O)c1 + CSC: 16.1
CSCCc1cccc(S(C)(=O)=O)c1 + ClCl -> CSC(Cl)Cc1cccc(S(C)(=O)=O)c1 + Cl: -123.6
CSc1cccc(CCBr)c1 + C -> CCBr + CSc1cccc(C)c1: 15.8
CSc1cccc(CCBr)c1 + Cl -> CSc1cccc(CCCl)c1 + Br: 9.2
CSc1cccc(CCBr)c1 + ClCl -> CSc1cc(CCBr)ccc1Cl + Cl: -114.9
CSc1cccc(CCBr)c1 + ClCl -> CSc1ccc(Cl)c(CCBr)c1 + Cl: -121.8